Reaction enthalpies from bond strengths, calculated (isolated molecules, 298.15 K, bond dissociation enthalpies in kJ/mol, machine-learned potential, ±2 kJ/mol)

CSc1ccccc1SC + ClCl → Cl + CSc1ccc(Cl)cc1SC; broken H-C in CSc1ccccc1SC 470.8, Cl-Cl in ClCl 242.0; formed H-Cl in Cl 431.1, C-Cl in CSc1ccc(Cl)cc1SC 405.1; ΔH 712.8 - 836.2 = -123.4 kJ/mol

C=CC(=O)OCN + OO → NCOC(=O)O + C=CO; broken C-C in C=CC(=O)OCN 436.7, O-O in OO 209.5; formed C-O in NCOC(=O)O 464.0, C-O in C=CO 458.8; ΔH 646.2 - 922.8 = -276.6 kJ/mol

Brc1ccc2ccc(Cc3ccccc3)cc2n1 + [H][H] → c1ccc(Cc2ccc3cccnc3c2)cc1 + Br; broken C-Br in Brc1ccc2ccc(Cc3ccccc3)cc2n1 323.0, H-H in [H][H] 435.4; formed C-H in c1ccc(Cc2ccc3cccnc3c2)cc1 443.9, Br-H in Br 364.7; ΔH 758.4 - 808.6 = -50.2 kJ/mol

OCc1c[nH]c(Br)n1 + C → CCO + Brc1ncc[nH]1; broken C-C in OCc1c[nH]c(Br)n1 446.2, C-H in C 438.0; formed C-C in CCO 363.9, C-H in Brc1ncc[nH]1 493.9; ΔH 884.2 - 857.8 = 26.4 kJ/mol

CC(=O)NC[N+](=O)[O-] + F → CC(=O)F + NC[N+](=O)[O-]; broken C-N in CC(=O)NC[N+](=O)[O-] 400.9, F-H in F 570.3; formed C-F in CC(=O)F 509.2, N-H in NC[N+](=O)[O-] 424.9; ΔH 971.2 - 934.1 = 37.1 kJ/mol

CC(C)(C)CCO + OO → O + CC(C)(CO)CCO; broken H-C in CC(C)(C)CCO 425.8, O-O in OO 209.5; formed H-O in O 496.4, C-O in CC(C)(CO)CCO 408.5; ΔH 635.3 - 904.9 = -269.6 kJ/mol

CC(=O)NC=C=CCc1ccncc1 + [H][H] → NC=C=CCc1ccncc1 + CC=O; broken N-C in CC(=O)NC=C=CCc1ccncc1 347.7, H-H in [H][H] 435.4; formed N-H in NC=C=CCc1ccncc1 367.5, C-H in CC=O 372.9; ΔH 783.1 - 740.4 = 42.7 kJ/mol